Calculated conformers (gas phase, atoms numbered as in the SMILES, hydrogens last, ±0.004 eV)

CCc1cccc(C(=O)NCCO)c1:

conformer: shape | energy above the lowest (eV)
1: C1-C2-C3-C4 90°; C6-C7-C8-O9 155°; C7-C8-N10-C11 176°; C8-N10-C11-C12 69°; N10-C11-C12-O13 -83°; hydrogen bond O13-H···O9 1.85 Å | 0.000
2: C1-C2-C3-C4 -175°; C6-C7-C8-O9 -155°; C7-C8-N10-C11 -175°; C8-N10-C11-C12 -69°; N10-C11-C12-O13 84°; hydrogen bond O13-H···O9 1.86 Å | 0.030
3: C1-C2-C3-C4 179°; C6-C7-C8-O9 -158°; C7-C8-N10-C11 173°; C8-N10-C11-C12 69°; N10-C11-C12-O13 -86°; hydrogen bond O13-H···O9 1.86 Å | 0.035
4: C1-C2-C3-C4 92°; C6-C7-C8-O9 -159°; C7-C8-N10-C11 173°; C8-N10-C11-C12 -84°; N10-C11-C12-O13 -63° | 0.042
5: C1-C2-C3-C4 -88°; C6-C7-C8-O9 -157°; C7-C8-N10-C11 173°; C8-N10-C11-C12 -83°; N10-C11-C12-O13 -63° | 0.043

CC(C)C[C@H](N=O)C(=O)O:

1: C1-C2-C4-C5 61°; C2-C4-C5-N6 -179°; C4-C5-N6-O7 3°; C4-C5-C8-O9 45°; C5-C8-O10-H21 -178° | 0.000
2: C1-C2-C4-C5 176°; C2-C4-C5-N6 -65°; C4-C5-N6-O7 114°; C4-C5-C8-O9 -116°; C5-C8-O10-H21 -180° | 0.011
3: C1-C2-C4-C5 -61°; C2-C4-C5-N6 -159°; C4-C5-N6-O7 -2°; C4-C5-C8-O9 38°; C5-C8-O10-H21 -176° | 0.019
4: C1-C2-C4-C5 -61°; C2-C4-C5-N6 -63°; C4-C5-N6-O7 118°; C4-C5-C8-O9 100°; C5-C8-O10-H21 179° | 0.023
5: C1-C2-C4-C5 170°; C2-C4-C5-N6 -75°; C4-C5-N6-O7 -5°; C4-C5-C8-O9 27°; C5-C8-O10-H21 -176° | 0.028

O=Cc1ccnc(C(F)(F)F)n1:

1: O1-C2-C3-C4 0°; N6-C7-C8-F9 -86° | 0.000
2: O1-C2-C3-C4 179°; N6-C7-C8-F9 16° | 0.197

O=C(O)c1ccc(SCSc2ncnc(F)n2)cc1:

1: O1-C2-O3-H20 -1°; O1-C2-C4-C5 -1°; C6-C7-S8-C9 88°; C7-S8-C9-S10 -65°; S8-C9-S10-C11 95° | 0.000
2: O1-C2-O3-H20 0°; O1-C2-C4-C5 -180°; C6-C7-S8-C9 -105°; C7-S8-C9-S10 69°; S8-C9-S10-C11 74° | 0.090
3: O1-C2-O3-H20 0°; O1-C2-C4-C5 0°; C6-C7-S8-C9 -8°; C7-S8-C9-S10 -74°; S8-C9-S10-C11 165° | 0.111
4: O1-C2-O3-H20 0°; O1-C2-C4-C5 179°; C6-C7-S8-C9 113°; C7-S8-C9-S10 -72°; S8-C9-S10-C11 175° | 0.129
5: O1-C2-O3-H20 0°; O1-C2-C4-C5 -180°; C6-C7-S8-C9 64°; C7-S8-C9-S10 71°; S8-C9-S10-C11 -176° | 0.132

CCNC(=O)CF:

1: C1-C2-N3-C4 84°; C2-N3-C4-O5 2°; N3-C4-C6-F7 1° | 0.000
2: C1-C2-N3-C4 -155°; C2-N3-C4-O5 1°; N3-C4-C6-F7 1° | 0.021

COCC[C@H]1CC[C@H](C(=O)Oc2sccc2C)[C@@H](P(C)C)OC1:

1: C1-O2-C3-C4 179°; O2-C3-C4-C5 173°; C3-C4-C5-C6 61°; C7-C8-C9-O10 -82°; C8-C9-O11-C12 -177° | 0.000
2: C1-O2-C3-C4 179°; O2-C3-C4-C5 80°; C3-C4-C5-C6 170°; C7-C8-C9-O10 -85°; C8-C9-O11-C12 -178° | 0.044
3: C1-O2-C3-C4 67°; O2-C3-C4-C5 64°; C3-C4-C5-C6 163°; C7-C8-C9-O10 98°; C8-C9-O11-C12 -178° | 0.068
4: C1-O2-C3-C4 -180°; O2-C3-C4-C5 -61°; C3-C4-C5-C6 165°; C7-C8-C9-O10 -85°; C8-C9-O11-C12 -178° | 0.077
5: C1-O2-C3-C4 179°; O2-C3-C4-C5 58°; C3-C4-C5-C6 -84°; C7-C8-C9-O10 -71°; C8-C9-O11-C12 -179° | 0.093